**Bonds broken and formed (computed, isolated molecules, 298.15 K, bond dissociation enthalpies in kJ/mol, ±2 kJ/mol)**

CC(=O)Oc1csc(CO)n1 + chloromethane, CCl → Cc1csc(CO)n1 + CC(=O)OCl; broken C-O in CC(=O)Oc1csc(CO)n1 429.4, C-Cl in chloromethane, CCl 349.7; formed C-C in Cc1csc(CO)n1 450.3, O-Cl in CC(=O)OCl 196.7; ΔH 779.1 - 647.0 = 132.1 kJ/mol